**Bonds broken and formed, computed (gas phase, 298.15 K, bond dissociation enthalpies in kJ/mol, from a machine-learned potential, ±2 kJ/mol)**

COc1csc(CN)n1 + hydrogen sulfide (S) -> NCc1nc(S)cs1 + methanol (CO): ΔH 4 kJ/mol
  broken: C-O in COc1csc(CN)n1 435, S-H in hydrogen sulfide (S) 380
  formed: C-S in NCc1nc(S)cs1 373, O-H in methanol (CO) 438